Conformers (computed, gas phase, atoms numbered as in the SMILES, hydrogens last, ±0.4 kJ/mol)

C#C[C@H]1CC[C@H](OC(C)=O)C1=O:

conformer,shape,relative energy (kJ/mol)
1,C5-C6-O7-C8 -72°; C6-O7-C8-C9 -178°,0.00
2,C5-C6-O7-C8 153°; C6-O7-C8-C9 173°,4.23
3,C5-C6-O7-C8 -67°; C6-O7-C8-C9 -179°,4.34
4,C5-C6-O7-C8 84°; C6-O7-C8-C9 179°,4.40
5,C5-C6-O7-C8 85°; C6-O7-C8-C9 180°,8.74

C1=C(c2ccco2)C1:

conformer,shape,relative energy (kJ/mol)
1,C1-C2-C3-C4 180°,0.00
2,C1-C2-C3-C4 0°,4.09

CC[C@H](C)OC(C)=O:

conformer,shape,relative energy (kJ/mol)
1,C1-C2-C3-C4 -177°; C2-C3-O5-C6 -155°; C3-O5-C6-C7 -179°,0.00
2,C1-C2-C3-C4 -66°; C2-C3-O5-C6 -82°; C3-O5-C6-C7 179°,2.21
3,C1-C2-C3-C4 -64°; C2-C3-O5-C6 -155°; C3-O5-C6-C7 -179°,2.45
4,C1-C2-C3-C4 58°; C2-C3-O5-C6 -155°; C3-O5-C6-C7 -179°,3.59
5,C1-C2-C3-C4 59°; C2-C3-O5-C6 -81°; C3-O5-C6-C7 180°,3.61

NS(=O)(=O)c1cc[nH]c1:

conformer,shape,relative energy (kJ/mol)
1,H10-N1-S2-O3 -19°; N1-S2-C5-C6 72°,0.00
2,H10-N1-S2-O3 -179°; N1-S2-C5-C6 -77°,0.14
3,H10-N1-S2-O3 -128°; N1-S2-C5-C6 -180°,5.85